Tautomers (calculated, gas phase, 298.15 K, ±0.5 kcal/mol)

tautomer A: tautomer B, ΔH (A to B) (kcal/mol), ΔG (A to B) (kcal/mol), B at equilibrium (%)
CC(=O)C#CCOC(=O)c1cnn[nH]1: CC(=O)C#CCOC(=O)c1cn[nH]n1, -2.0, -2.1, 97
CC(=O)C#CCOC(=O)c1cnn[nH]1: C=C(O)C#CCOC(=O)c1c[nH]nn1, 10.5, 11.0, <1
CC(=O)C#CCOC(=O)c1cnn[nH]1: CC(=O)C#CCOC(O)=C1C=NN=N1, 29.5, 29.7, <1
CC(=O)C#CCOC(=O)c1cnn[nH]1: C=C(O)C#CCOC(O)=C1C=NN=N1, 39.2, 39.9, <1
CN(C)CC=NC[N+](=O)[O-]: CN(C)CC=NC=[N+]([O-])O, 7.5, 8.1, <1
COCC(=O)CC=O: COC=C(O)C=CO, 12.0, 12.4, <1
COCC(=O)CC=O: COCC(=O)C=CO, -3.8, -2.9, >99
COCC(=O)CC=O: COCC(O)=CC=O, -3.3, -2.2, 98
COCC(=O)CC=O: COC=C(O)CC=O, 7.2, 6.9, <1